**Conformers (calculated, isolated molecules, atoms numbered as in the SMILES, hydrogens last, ±0.004 eV)**

**COC[C@H]1C(=O)NC(=O)[C@H]1[N+](=O)[O-]**

conformer	shape	relative energy (eV)
1	C1-O2-C3-C4 175°; O2-C3-C4-C5 -177°; C8-C10-N11-O12 62°	0.000
2	C1-O2-C3-C4 -169°; O2-C3-C4-C5 -58°; C8-C10-N11-O12 -168°	0.042
3	C1-O2-C3-C4 -79°; O2-C3-C4-C5 -179°; C8-C10-N11-O12 58°	0.099
4	C1-O2-C3-C4 -172°; O2-C3-C4-C5 92°; C8-C10-N11-O12 61°	0.118

**COC[C@H]1C(=O)NC(=O)[C@@H]1[N+](=O)[O-]**

conformer	shape	relative energy (eV)
1	C1-O2-C3-C4 176°; O2-C3-C4-C5 -64°; C8-C10-N11-O12 -69°	0.000
2	C1-O2-C3-C4 178°; O2-C3-C4-C5 -180°; C8-C10-N11-O12 -71°	0.066
3	C1-O2-C3-C4 -75°; O2-C3-C4-C5 -173°; C8-C10-N11-O12 -79°	0.093